Electron affinities of radicals (calculated, gas phase, 298.15 K, machine-learned potential, ±0.02 eV):

{"radical": "O=C(O)[CH]Cc1cccc(Br)c1", "anion": "O=C(O)[CH-]Cc1cccc(Br)c1", "electron_affinity_ev": 2.098}
{"radical": "[O]C(=O)CCc1cccc(Br)c1", "anion": "O=C([O-])CCc1cccc(Br)c1", "electron_affinity_ev": 3.687}